## Computed isomers of C6H8F3NO (gas phase, 298.15 K, from a machine-learned potential, ±0.9 kJ/mol)

isomer	ΔH relative to the lowest isomer listed (kJ/mol)
C=C(C)/C=N/COC(F)(F)F	0.0
C=C(C)/C=N\COC(F)(F)F	35.4